## Vibrations (computed, gas phase, harmonic)

### CN[C@H]1CC[C@]1(CO)C(C)=O, C8H15NO2

Harmonic vibrations (cm^-1): 53, 84, 109, 130, 166, 175, 183, 197, 232, 272, 300, 318, 395, 473, 523, 552, 598, 618, 721, 757, 801, 876, 892, 902, 959, 967, 982, 1019, 1033, 1085, 1096, 1099, 1141, 1142, 1190, 1204, 1216, 1247, 1260, 1272, 1279, 1287, 1320, 1383, 1393, 1411, 1456, 1466, 1471, 1476, 1477, 1484, 1500, 1506, 1508, 1524, 1753, 2991, 2992, 3006, 3044, 3067, 3076, 3078, 3088, 3115, 3126, 3132, 3143, 3161, 3498, 3639
Zero-point energy: 143.1 kcal/mol
Entropy at 298.15 K (vibrations below 60 cm^-1 counted as 60): 449.4 J/(mol K)
Rotational constants (GHz): 1.539, 0.850, 0.766

### CN[C@H]1CC[C@]1(O)[C@H](N[C@@H]1CC[C@@H]2CCC[C@@H]2N1)N(C)C, C16H32N4O

Harmonic vibrations (cm^-1): 24, 36, 39, 58, 62, 80, 108, 111, 124, 151, 185, 198, 212, 231, 254, 266, 295, 299, 305, 313, 317, 330, 342, 366, 403, 414, 440, 442, 474, 501, 550, 578, 596, 620, 632, 668, 684, 702, 760, 787, 788, 791, 800, 823, 852, 860, 871, 896, 906, 909, 924, 954, 958, 972, 990, 1007, 1017, 1040, 1046, 1049, 1066, 1066, 1083, 1085, 1097, 1108, 1124, 1129, 1149, 1152, 1153, 1164, 1178, 1187, 1194, 1210, 1215, 1219, 1228, 1237, 1244, 1254, 1266, 1273, 1277, 1284, 1287, 1311, 1321, 1323, 1333, 1334, 1344, 1349, 1363, 1368, 1374, 1389, 1401, 1406, 1428, 1438, 1448, 1460, 1464, 1474, 1477, 1481, 1484, 1486, 1493, 1495, 1497, 1499, 1500, 1503, 1509, 1512, 1521, 1528, 1537, 2962, 2987, 2992, 3000, 3002, 3015, 3015, 3026, 3027, 3031, 3043, 3044, 3050, 3062, 3063, 3065, 3070, 3080, 3084, 3085, 3089, 3097, 3101, 3118, 3123, 3123, 3132, 3159, 3529, 3541, 3551, 3651
Zero-point energy: 304.6 kcal/mol
Entropy at 298.15 K (vibrations below 60 cm^-1 counted as 60): 630.3 J/(mol K)
Rotational constants (GHz): 0.433, 0.241, 0.190

### CN[C@H]1CC[C@]1(O)[C@@H](N[C@@H]1CC[C@H]2CCC[C@H]2N1)N(C)C, C16H32N4O

Harmonic vibrations (cm^-1): 14, 33, 38, 56, 76, 87, 88, 102, 135, 148, 172, 196, 211, 226, 241, 253, 264, 288, 300, 316, 325, 331, 350, 367, 390, 404, 429, 457, 467, 492, 516, 579, 598, 607, 632, 652, 679, 704, 756, 763, 783, 790, 797, 805, 833, 847, 874, 906, 907, 935, 948, 957, 960, 987, 990, 996, 1021, 1044, 1047, 1056, 1066, 1078, 1081, 1086, 1097, 1120, 1128, 1142, 1143, 1159, 1167, 1173, 1177, 1191, 1201, 1219, 1222, 1229, 1231, 1242, 1249, 1254, 1264, 1265, 1273, 1294, 1299, 1311, 1319, 1325, 1332, 1337, 1343, 1353, 1357, 1369, 1377, 1380, 1401, 1406, 1424, 1435, 1437, 1463, 1466, 1467, 1476, 1482, 1486, 1487, 1494, 1495, 1498, 1503, 1504, 1506, 1515, 1517, 1522, 1523, 1531, 2932, 2970, 2995, 2998, 3003, 3006, 3018, 3024, 3027, 3040, 3054, 3054, 3066, 3067, 3068, 3070, 3074, 3082, 3084, 3085, 3094, 3097, 3099, 3114, 3126, 3128, 3129, 3150, 3501, 3520, 3543, 3584
Zero-point energy: 304.4 kcal/mol
Entropy at 298.15 K (vibrations below 60 cm^-1 counted as 60): 634.5 J/(mol K)
Rotational constants (GHz): 0.516, 0.172, 0.160

### CN[C@H]1CC[C@@]1(O)[C@H](N[C@H]1CC[C@@H]2CCC[C@H]2N1)N(C)C, C16H32N4O

Harmonic vibrations (cm^-1): 20, 36, 52, 63, 81, 98, 112, 127, 134, 150, 180, 184, 219, 224, 235, 242, 262, 264, 276, 284, 316, 326, 344, 346, 367, 395, 426, 444, 455, 478, 505, 524, 545, 562, 605, 619, 659, 673, 732, 771, 775, 795, 808, 853, 864, 877, 886, 911, 921, 928, 945, 948, 971, 994, 997, 1026, 1033, 1047, 1055, 1059, 1080, 1087, 1090, 1103, 1114, 1120, 1131, 1145, 1149, 1156, 1160, 1168, 1170, 1184, 1187, 1194, 1222, 1224, 1236, 1238, 1250, 1259, 1268, 1274, 1279, 1289, 1299, 1308, 1313, 1320, 1327, 1336, 1341, 1345, 1353, 1371, 1373, 1384, 1400, 1411, 1414, 1422, 1439, 1456, 1463, 1470, 1474, 1485, 1487, 1493, 1493, 1497, 1498, 1499, 1502, 1508, 1516, 1521, 1523, 1535, 1544, 2970, 2970, 2984, 2988, 2992, 2994, 3010, 3018, 3031, 3036, 3038, 3052, 3060, 3064, 3065, 3066, 3069, 3073, 3073, 3078, 3092, 3101, 3105, 3105, 3116, 3119, 3127, 3145, 3446, 3504, 3533, 3808
Zero-point energy: 304.2 kcal/mol
Entropy at 298.15 K (vibrations below 60 cm^-1 counted as 60): 634.6 J/(mol K)
Rotational constants (GHz): 0.474, 0.189, 0.160

### CN[C@H]1CC[C@H]1CN(C(=O)OC)C1CCCC1, C13H24N2O2

Harmonic vibrations (cm^-1): 40, 50, 59, 78, 93, 102, 128, 146, 153, 165, 179, 189, 202, 247, 269, 303, 306, 316, 367, 402, 428, 440, 522, 549, 586, 629, 662, 672, 747, 780, 785, 825, 849, 866, 872, 907, 917, 920, 941, 943, 962, 967, 985, 1020, 1033, 1038, 1054, 1062, 1090, 1113, 1139, 1144, 1160, 1180, 1188, 1196, 1200, 1214, 1225, 1225, 1238, 1252, 1258, 1263, 1264, 1275, 1294, 1311, 1317, 1331, 1343, 1350, 1353, 1357, 1382, 1392, 1415, 1455, 1466, 1485, 1488, 1490, 1493, 1494, 1496, 1497, 1508, 1511, 1517, 1518, 1525, 1544, 1744, 2977, 3020, 3034, 3036, 3052, 3054, 3056, 3062, 3063, 3064, 3065, 3067, 3076, 3101, 3109, 3114, 3116, 3118, 3120, 3132, 3137, 3147, 3169, 3512
Zero-point energy: 231.4 kcal/mol
Entropy at 298.15 K (vibrations below 60 cm^-1 counted as 60): 564.4 J/(mol K)
Rotational constants (GHz): 0.705, 0.336, 0.282

### CN[C@H]1CC[C@@H]1CN(C(=O)OC)C1CCCC1, C13H24N2O2

Harmonic vibrations (cm^-1): 9, 36, 52, 62, 85, 90, 114, 120, 146, 152, 168, 182, 190, 225, 236, 248, 328, 348, 389, 402, 445, 465, 480, 527, 590, 617, 678, 713, 774, 782, 790, 796, 825, 866, 867, 886, 906, 923, 942, 958, 972, 981, 992, 1004, 1033, 1042, 1064, 1091, 1095, 1125, 1131, 1158, 1173, 1189, 1190, 1206, 1215, 1218, 1223, 1228, 1236, 1236, 1255, 1266, 1270, 1283, 1297, 1301, 1324, 1338, 1348, 1357, 1362, 1373, 1390, 1406, 1424, 1452, 1458, 1477, 1486, 1488, 1493, 1494, 1496, 1502, 1503, 1504, 1512, 1513, 1524, 1528, 1748, 2952, 2962, 3042, 3046, 3050, 3051, 3058, 3062, 3064, 3068, 3071, 3072, 3094, 3101, 3104, 3110, 3116, 3120, 3121, 3127, 3134, 3147, 3172, 3504
Zero-point energy: 231.2 kcal/mol
Entropy at 298.15 K (vibrations below 60 cm^-1 counted as 60): 575.2 J/(mol K)
Rotational constants (GHz): 0.658, 0.326, 0.244